## Proton affinities, computed (gas phase, 298.15 K, machine-learned potential, ±2 kJ/mol)

### O=C(NCCO)c1cccc(C(F)(F)F)c1

ion formed,atom,proton affinity (kJ/mol)
OCCNC(=[OH+])c1cccc(C(F)(F)F)c1,O,919

### O=C(NCCO)c1cccc(CO)c1

ion formed,atom,proton affinity (kJ/mol)
OCCNC(=[OH+])c1cccc(CO)c1,O,951
O=C(NCCO)c1cccc(C[OH2+])c1,O,832

### O=C(NCCO)c1cccc(Cl)c1

ion formed,atom,proton affinity (kJ/mol)
OCCNC(=[OH+])c1cccc(Cl)c1,O,909

### O=C(NCCO)c1cccc(O)c1

ion formed,atom,proton affinity (kJ/mol)
OCCNC(=[OH+])c1cccc(O)c1,O,931
O=C(NCCO)c1cccc([OH2+])c1,O,744

### O=C(NCCO)c1cccc([N+](=O)[O-])c1

ion formed,atom,proton affinity (kJ/mol)
O=[N+]([O-])c1cccc(C(=[OH+])NCCO)c1,O,911

### O=C(NCCc1ccccc1)c1cccc(F)c1

ion formed,atom,proton affinity (kJ/mol)
[OH+]=C(NCCc1ccccc1)c1cccc(F)c1,O,913